**Reaction enthalpies from bond strengths, calculated (gas phase, 298.15 K, bond dissociation enthalpies in kJ/mol, machine-learned potential, ±3 kJ/mol)**

C[Si](C)(C)COC(=O)Cc1ccncc1 + hydrogen, [H][H] -> C[Si](C)(C)C + O=C(O)Cc1ccncc1: ΔH -89 kJ/mol
  broken: C-O in C[Si](C)(C)COC(=O)Cc1ccncc1 359, H-H in hydrogen, [H][H] 435
  formed: C-H in C[Si](C)(C)C 424, O-H in O=C(O)Cc1ccncc1 459

Cc1ccc(CC(=O)OCCC#N)cc1 + hydrogen peroxide, OO -> N#CCO + Cc1ccc(CC(=O)OCO)cc1: ΔH -211 kJ/mol
  broken: C-C in Cc1ccc(CC(=O)OCCC#N)cc1 349, O-O in hydrogen peroxide, OO 210
  formed: C-O in N#CCO 348, C-O in Cc1ccc(CC(=O)OCO)cc1 422

Cc1ccc(CC(=O)OCS)cc1 + bromine, BrBr -> Cc1ccc(Br)cc1 + O=C(CBr)OCS: ΔH -2 kJ/mol
  broken: C-C in Cc1ccc(CC(=O)OCS)cc1 413, Br-Br in bromine, BrBr 192
  formed: C-Br in Cc1ccc(Br)cc1 345, C-Br in O=C(CBr)OCS 262

Cc1ccc(COC(=O)C[N+](=O)[O-])cc1 + water, O -> methanol, CO + O=C(C[N+](=O)[O-])OCc1ccccc1: ΔH 73 kJ/mol
  broken: C-C in Cc1ccc(COC(=O)C[N+](=O)[O-])cc1 434, O-H in water, O 496
  formed: C-O in methanol, CO 384, C-H in O=C(C[N+](=O)[O-])OCc1ccccc1 473

N#CCC(=O)OCC(=O)O + hydrogen bromide, Br -> N#CCBr + O=COCC(=O)O: ΔH 55 kJ/mol
  broken: C-C in N#CCC(=O)OCC(=O)O 353, Br-H in hydrogen bromide, Br 365
  formed: C-Br in N#CCBr 243, C-H in O=COCC(=O)O 420

N#CCC(=O)OCC=O + hydrogen peroxide, OO -> O=CCO + N#CCC(=O)OO: ΔH -7 kJ/mol
  broken: C-O in N#CCC(=O)OCC=O 344, O-O in hydrogen peroxide, OO 210
  formed: C-O in O=CCO 369, O-O in N#CCC(=O)OO 192